Enthalpies of isomers of C10H8FNO4 (computed, gas phase, 298.15 K, ±0.011 eV):

| isomer | relative enthalpy (eV) |
| --- | --- |
| O=C1OC[C@H](c2ccc(F)cc2)[C@@H]1[N+](=O)[O-] | 0.055 |
| O=C1OC[C@H](c2ccc(F)cc2)[C@H]1[N+](=O)[O-] | 0.000 |